## Calculated proton affinities (isolated molecules, 298.15 K, from a machine-learned potential, ±0.02 eV)

### CSC(N)C(=O)NCC(C)C

ion formed: atom; proton affinity (eV)
CSC(N)C(=[OH+])NCC(C)C: O; 9.676
CSC([NH3+])C(=O)NCC(C)C: N; 9.672

### CC(Br)P(C)C

CC(Br)[PH+](C)C: P; 9.678